Calculated reaction enthalpies from bond strengths (isolated molecules, 298.15 K, bond dissociation enthalpies in kcal/mol, from a machine-learned potential, ±0.5 kcal/mol):

Fc1ccc(CP)cc1 + C -> CCP + Fc1ccccc1: ΔH 5.3 kcal/mol
  broken: C-C in Fc1ccc(CP)cc1 99.7, C-H in C 104.7
  formed: C-C in CCP 85.4, C-H in Fc1ccccc1 113.7